## Effects of one substituent (calculated, isolated molecules, 298.15 K, machine-learned potential, ±2 kJ/mol)

### Bond dissociation enthalpy

substituent	molecule	product	bond dissociation enthalpy (kJ/mol)
methyl	CN1CCC(C(=O)O)CC1=O	CN1[CH]CC(C(=O)O)CC1=O + [H]	381
amino	NN1CCC(C(=O)O)CC1=O	NN1[CH]CC(C(=O)O)CC1=O + [H]	382
ethynyl	C#CN1CCC(C(=O)O)CC1=O	C#CN1[CH]CC(C(=O)O)CC1=O + [H]	391
methylsulfonyl	CS(=O)(=O)N1CCC(C(=O)O)CC1=O	CS(=O)(=O)N1[CH]CC(C(=O)O)CC1=O + [H]	391
hydroxy	O=C(O)C1CCN(O)C(=O)C1	O=C(O)C1C[CH]N(O)C(=O)C1 + [H]	383
ethyl	CCN1CCC(C(=O)O)CC1=O	CCN1[CH]CC(C(=O)O)CC1=O + [H]	378
H	O=C1CC(C(=O)O)CCN1	O=C1CC(C(=O)O)C[CH]N1 + [H]	381
tert-butyl	CC(C)(C)N1CCC(C(=O)O)CC1=O	CC(C)(C)N1[CH]CC(C(=O)O)CC1=O + [H]	378
bromo	O=C(O)C1CCN(Br)C(=O)C1	O=C(O)C1C[CH]N(Br)C(=O)C1 + [H]	391
acetoxy	CC(=O)ON1CCC(C(=O)O)CC1=O	CC(=O)ON1[CH]CC(C(=O)O)CC1=O + [H]	392
acetyl	CC(=O)N1CCC(C(=O)O)CC1=O	CC(=O)N1[CH]CC(C(=O)O)CC1=O + [H]	391
cyano	N#CN1CCC(C(=O)O)CC1=O	N#CN1[CH]CC(C(=O)O)CC1=O + [H]	394

substituent	molecule	product	bond dissociation enthalpy (kJ/mol)
azido	CC(C)(C)Cc1cccc(N=[N+]=[N-])c1	CC(C)(C)Cc1cc[c]c(N=[N+]=[N-])c1 + [H]	477
nitrooxy	CC(C)(C)Cc1cccc(O[N+](=O)[O-])c1	CC(C)(C)Cc1cc[c]c(O[N+](=O)[O-])c1 + [H]	482
4-fluorophenyl	CC(C)(C)Cc1cccc(-c2ccc(F)cc2)c1	CC(C)(C)Cc1cc[c]c(-c2ccc(F)cc2)c1 + [H]	472
sulfooxy	CC(C)(C)Cc1cccc(OS(=O)(=O)O)c1	CC(C)(C)Cc1cc[c]c(OS(=O)(=O)O)c1 + [H]	483
carboxymethyl	CC(C)(C)Cc1cccc(CC(=O)O)c1	CC(C)(C)Cc1cc[c]c(CC(=O)O)c1 + [H]	472
methoxy	COc1cccc(CC(C)(C)C)c1	COc1[c]ccc(CC(C)(C)C)c1 + [H]	472
acetyl	CC(=O)c1cccc(CC(C)(C)C)c1	CC(=O)c1[c]ccc(CC(C)(C)C)c1 + [H]	469
H	CC(C)(C)Cc1ccccc1	CC(C)(C)Cc1cc[c]cc1 + [H]	472
diazomethyl	CC(C)(C)Cc1cccc(C=[N+]=[N-])c1	CC(C)(C)Cc1cc[c]c(C=[N+]=[N-])c1 + [H]	474
peroxycarboxy	CC(C)(C)Cc1cccc(C(=O)OO)c1	CC(C)(C)Cc1cc[c]c(C(=O)OO)c1 + [H]	478

### Deprotonation enthalpy

substituent	molecule	product	deprotonation enthalpy (kJ/mol)
acetyl	CC(=O)CCc1cccc(N)c1	CC(=O)[CH-]Cc1cccc(N)c1	1511
cyano	N#CCCc1cccc(N)c1	N#C[CH-]Cc1cccc(N)c1	1552
formyl	Nc1cccc(CCC=O)c1	Nc1cccc(C[CH-]C=O)c1	1499
carboxy	Nc1cccc(CCC(=O)O)c1	Nc1cccc(C[CH-]C(=O)O)c1	1524
nitro	Nc1cccc(CC[N+](=O)[O-])c1	Nc1cccc(C[CH-][N+](=O)[O-])c1	1474
methoxycarbonyl	COC(=O)CCc1cccc(N)c1	COC(=O)[CH-]Cc1cccc(N)c1	1536
carbamoyl	NC(=O)CCc1cccc(N)c1	NC(=O)[CH-]Cc1cccc(N)c1	1550
methylsulfonyl	CS(=O)(=O)CCc1cccc(N)c1	CS(=O)(=O)[CH-]Cc1cccc(N)c1	1533